# Isomers of C12H10ClNO2, computed (gas phase, 298.15 K, from a machine-learned potential, ±1.1 kJ/mol)

isomer: relative enthalpy (kJ/mol)
N#Cc1ccc(C(=O)/C=C/[C@H](O)CCl)cc1: 0
N#Cc1ccc(C(=O)/C=C\[C@H](O)CCl)cc1: 4